Computed conformers (isolated molecules, atoms numbered as in the SMILES, hydrogens last, from a machine-learned potential, ±0.004 eV):

CC[C@H]1CC[C@H](C(C)=O)C[C@H]1O[C@H](C)[C@H](C)c1nccnc1N

conformer	shape	relative energy (eV)
1	C1-C2-C3-C4 66°; C5-C6-C7-C8 61°; C10-C11-O12-C13 -87°; C11-O12-C13-C14 -82°; O12-C13-C15-C16 -55°; C2 on C3 equatorial; C7 on C6 equatorial; O12 on C11 axial	0.000
2	C1-C2-C3-C4 169°; C5-C6-C7-C8 -41°; C10-C11-O12-C13 -146°; C11-O12-C13-C14 -140°; O12-C13-C15-C16 -55°; C2 on C3 equatorial; C7 on C6 equatorial; O12 on C11 axial	0.130
3	C1-C2-C3-C4 67°; C5-C6-C7-C8 86°; C10-C11-O12-C13 -97°; C11-O12-C13-C14 -151°; O12-C13-C15-C16 167°; C2 on C3 equatorial; C7 on C6 equatorial; O12 on C11 axial; hydrogen bond N23-H···O12 1.94 Å	0.136
4	C1-C2-C3-C4 149°; C5-C6-C7-C8 49°; C10-C11-O12-C13 -87°; C11-O12-C13-C14 -88°; O12-C13-C15-C16 -66°; C2 on C3 axial; C7 on C6 axial; O12 on C11 equatorial	0.192
5	C1-C2-C3-C4 68°; C5-C6-C7-C8 40°; C10-C11-O12-C13 -178°; C11-O12-C13-C14 -173°; O12-C13-C15-C16 -177°; C2 on C3 axial; C7 on C6 axial; O12 on C11 equatorial	0.276

CC[C@H]1CC[C@H](C(C)=O)C[C@H]1O[C@H](C)[C@@H](C)c1nccnc1N

conformer	shape	relative energy (eV)
1	C1-C2-C3-C4 66°; C5-C6-C7-C8 -33°; C10-C11-O12-C13 -73°; C11-O12-C13-C14 -130°; O12-C13-C15-C16 74°; C2 on C3 equatorial; C7 on C6 equatorial; O12 on C11 axial; hydrogen bond N23-H···O9 2.13 Å	0.000
2	C1-C2-C3-C4 173°; C5-C6-C7-C8 162°; C10-C11-O12-C13 -80°; C11-O12-C13-C14 -79°; O12-C13-C15-C16 72°; C2 on C3 equatorial; C7 on C6 equatorial; O12 on C11 axial	0.076
3	C1-C2-C3-C4 75°; C5-C6-C7-C8 -16°; C10-C11-O12-C13 -159°; C11-O12-C13-C14 -124°; O12-C13-C15-C16 -174°; C2 on C3 axial; C7 on C6 axial; O12 on C11 equatorial; hydrogen bond N23-H···O12 2.30 Å	0.146
4	C1-C2-C3-C4 -178°; C5-C6-C7-C8 -36°; C10-C11-O12-C13 -62°; C11-O12-C13-C14 -51°; O12-C13-C15-C16 -52°; C2 on C3 equatorial; C7 on C6 equatorial; O12 on C11 axial	0.222
5	C1-C2-C3-C4 73°; C5-C6-C7-C8 -175°; C10-C11-O12-C13 -159°; C11-O12-C13-C14 -150°; O12-C13-C15-C16 -87°; C2 on C3 axial; C7 on C6 axial; O12 on C11 equatorial	0.224